## Conformers (calculated, isolated molecules, atoms numbered as in the SMILES, hydrogens last, machine-learned potential, ±0.1 kcal/mol)

### COCC(=C=O)C1CC1

conformer: shape, ΔE (kcal/mol)
1: C1-O2-C3-C4 -70°; O2-C3-C4-C5 113°; C3-C4-C7-C8 -78°, 0.00
2: C1-O2-C3-C4 71°; O2-C3-C4-C5 -110°; C3-C4-C7-C8 -78°, 0.37
3: C1-O2-C3-C4 -175°; O2-C3-C4-C5 -108°; C3-C4-C7-C8 78°, 0.76
4: C1-O2-C3-C4 -174°; O2-C3-C4-C5 -104°; C3-C4-C7-C8 -74°, 1.09

### C=CC[C@H]1OCOO1

1: C1-C2-C3-C4 119°; C2-C3-C4-O5 63°, 0.00
2: C1-C2-C3-C4 -117°; C2-C3-C4-O5 177°, 0.21
3: C1-C2-C3-C4 -123°; C2-C3-C4-O5 -55°, 0.48
4: C1-C2-C3-C4 120°; C2-C3-C4-O5 176°, 0.56
5: C1-C2-C3-C4 -119°; C2-C3-C4-O5 70°, 0.68

### C1CC[C@H]([C@H](NCN2CCC[C@H]3CCCC[C@H]32)NC2CCC2)NC1

1: C3-C4-C5-N6 58°; C4-C5-N6-C7 66°; C5-N6-C7-N8 160°; N6-C7-N8-C9 -124°; C4-C5-N18-C19 -156°, 0.00
2: C3-C4-C5-N6 -173°; C4-C5-N6-C7 -78°; C5-N6-C7-N8 165°; N6-C7-N8-C9 70°; C4-C5-N18-C19 -175°; hydrogen bond N23-H···N6 2.29 Å, 2.46
3: C3-C4-C5-N6 178°; C4-C5-N6-C7 158°; C5-N6-C7-N8 -174°; N6-C7-N8-C9 -61°; C4-C5-N18-C19 -125°; hydrogen bond N6-H···N23 2.26 Å, 4.17
4: C3-C4-C5-N6 -171°; C4-C5-N6-C7 -53°; C5-N6-C7-N8 -74°; N6-C7-N8-C9 -64°; C4-C5-N18-C19 -150°; hydrogen bond N18-H···N8 2.16 Å, 4.64
5: C3-C4-C5-N6 58°; C4-C5-N6-C7 171°; C5-N6-C7-N8 178°; N6-C7-N8-C9 58°; C4-C5-N18-C19 -100°, 5.28

### C1CC[C@H]([C@H](NCN2CCC[C@@H]3CCCC[C@H]32)NC2CCC2)NC1

1: C3-C4-C5-N6 -65°; C4-C5-N6-C7 175°; C5-N6-C7-N8 -56°; N6-C7-N8-C9 -62°; C4-C5-N18-C19 -82°; C5 on C4 equatorial; C7 on N8 equatorial; C13 on C12 equatorial; C16 on C17 equatorial; C11 on C12 equatorial; N8 on C17 equatorial, 0.00
2: C3-C4-C5-N6 58°; C4-C5-N6-C7 140°; C5-N6-C7-N8 -103°; N6-C7-N8-C9 69°; C4-C5-N18-C19 -168°, 8.11
3: C3-C4-C5-N6 -94°; C4-C5-N6-C7 73°; C5-N6-C7-N8 155°; N6-C7-N8-C9 69°; C4-C5-N18-C19 63°, 9.54
4: C3-C4-C5-N6 -57°; C4-C5-N6-C7 -91°; C5-N6-C7-N8 176°; N6-C7-N8-C9 71°; C4-C5-N18-C19 -81°, 9.72
5: C3-C4-C5-N6 58°; C4-C5-N6-C7 154°; C5-N6-C7-N8 89°; N6-C7-N8-C9 -142°; C4-C5-N18-C19 81°, 11.14

### C1CC[C@H]([C@@H](NCN2CCC[C@H]3CCCC[C@H]32)NC2CCC2)NC1

1: C3-C4-C5-N6 56°; C4-C5-N6-C7 -115°; C5-N6-C7-N8 178°; N6-C7-N8-C9 70°; C4-C5-N18-C19 157°; hydrogen bond N18-H···N23 2.25 Å, 0.00
2: C3-C4-C5-N6 180°; C4-C5-N6-C7 -177°; C5-N6-C7-N8 70°; N6-C7-N8-C9 -164°; C4-C5-N18-C19 -64°, 1.07
3: C3-C4-C5-N6 61°; C4-C5-N6-C7 -153°; C5-N6-C7-N8 -56°; N6-C7-N8-C9 -74°; C4-C5-N18-C19 -59°, 1.16
4: C3-C4-C5-N6 56°; C4-C5-N6-C7 -175°; C5-N6-C7-N8 166°; N6-C7-N8-C9 66°; C4-C5-N18-C19 -70°, 4.99
5: C3-C4-C5-N6 -47°; C4-C5-N6-C7 -165°; C5-N6-C7-N8 168°; N6-C7-N8-C9 -167°; C4-C5-N18-C19 -64°, 5.20

### CC(=O)Nc1ccc2cccnc2c1

1: C1-C2-N4-C5 178°; C2-N4-C5-C6 1°, 0.00
2: C1-C2-N4-C5 -179°; C2-N4-C5-C6 0°, 0.04
3: C1-C2-N4-C5 -2°; C2-N4-C5-C6 -179°, 3.08
4: C1-C2-N4-C5 1°; C2-N4-C5-C6 -1°, 4.24